Effects of one substituent (calculated, isolated molecules, 298.15 K, ±0.4 kcal/mol):

**Bond dissociation enthalpy**

substituent,molecule,product,bond dissociation enthalpy (kcal/mol)
phenyl,C=C(C)CC(=O)OC(C)Cc1ccccc1,C=C(C)[CH]C(=O)OC(C)Cc1ccccc1 + [H],84.9
2-oxopropyl,C=C(C)CC(=O)OC(C)CCC(C)=O,C=C(C)[CH]C(=O)OC(C)CCC(C)=O + [H],83.6
cyclobutyl,C=C(C)CC(=O)OC(C)CC1CCC1,C=C(C)[CH]C(=O)OC(C)CC1CCC1 + [H],84.8
allyl,C=CCCC(C)OC(=O)CC(=C)C,C=CCCC(C)OC(=O)[CH]C(=C)C + [H],85.5
4-chlorophenyl,C=C(C)CC(=O)OC(C)Cc1ccc(Cl)cc1,C=C(C)[CH]C(=O)OC(C)Cc1ccc(Cl)cc1 + [H],85.1
H,C=C(C)CC(=O)OC(C)C,C=C(C)[CH]C(=O)OC(C)C + [H],84.2

substituent,molecule,product,bond dissociation enthalpy (kcal/mol)
H,CC(=S)OCBr,[CH2]C(=S)OCBr + [H],90.3
phenoxy,S=C(COc1ccccc1)OCBr,S=C([CH]Oc1ccccc1)OCBr + [H],82.6
methylthio,CSCC(=S)OCBr,CS[CH]C(=S)OCBr + [H],81.3
chloromethyl,S=C(CCCl)OCBr,S=C([CH]CCl)OCBr + [H],87.6
dimethylamino,CN(C)CC(=S)OCBr,CN(C)[CH]C(=S)OCBr + [H],73.0
hydroxy,OCC(=S)OCBr,O[CH]C(=S)OCBr + [H],76.1

**Exchange of bromine for amino with N**

substituent,molecule,product,reaction enthalpy (kcal/mol)
H,FC(F)CCBr,NCCC(F)F + Br,4.4
methylsulfonyl,CS(=O)(=O)C(Br)CC(F)F,CS(=O)(=O)C(N)CC(F)F + Br,-2.4
methoxycarbonyl,COC(=O)C(Br)CC(F)F,COC(=O)C(N)CC(F)F + Br,0.4
carboxymethyl,O=C(O)CC(Br)CC(F)F,NC(CC(=O)O)CC(F)F + Br,2.6
dimethylphosphino,CP(C)C(Br)CC(F)F,CP(C)C(N)CC(F)F + Br,7.1
4-aminophenyl,Nc1ccc(C(Br)CC(F)F)cc1,Nc1ccc(C(N)CC(F)F)cc1 + Br,4.6